Conformers (computed, isolated molecules, atoms numbered as in the SMILES, hydrogens last, machine-learned potential, ±0.004 eV):

**CN(C)[C@@H]1CCC[C@H](CC2CC2)N[C@@H]2COCC[C@H]12**

{"conformer": "1", "shape": "C1-N2-C4-C5 -68°; C7-C8-C9-C10 174°; C8-C9-C10-C11 161°; N13 on C14 axial; C4 on C19 equatorial", "energy_above_the_lowest_ev": 0.000}
{"conformer": "2", "shape": "C1-N2-C4-C5 39°; C7-C8-C9-C10 174°; C8-C9-C10-C11 160°; N13 on C14 axial; C4 on C19 equatorial", "energy_above_the_lowest_ev": 0.099}
{"conformer": "3", "shape": "C1-N2-C4-C5 74°; C7-C8-C9-C10 173°; C8-C9-C10-C11 -151°; N13 on C14 axial; C4 on C19 equatorial", "energy_above_the_lowest_ev": 0.146}
{"conformer": "4", "shape": "C1-N2-C4-C5 -85°; C7-C8-C9-C10 57°; C8-C9-C10-C11 77°; N13 on C14 axial; C4 on C19 equatorial", "energy_above_the_lowest_ev": 0.174}
{"conformer": "5", "shape": "C1-N2-C4-C5 74°; C7-C8-C9-C10 65°; C8-C9-C10-C11 80°; N13 on C14 axial; C4 on C19 equatorial", "energy_above_the_lowest_ev": 0.182}

**CN(C)[C@@H]1CCC[C@H](CC2CC2)N[C@H]2COCC[C@@H]21**

{"conformer": "1", "shape": "C1-N2-C4-C5 -65°; C7-C8-C9-C10 58°; C8-C9-C10-C11 147°; N13 on C14 equatorial; C4 on C19 equatorial", "energy_above_the_lowest_ev": 0.000}
{"conformer": "2", "shape": "C1-N2-C4-C5 -171°; C7-C8-C9-C10 61°; C8-C9-C10-C11 -92°; N13 on C14 equatorial; C4 on C19 equatorial", "energy_above_the_lowest_ev": 0.101}
{"conformer": "3", "shape": "C1-N2-C4-C5 39°; C7-C8-C9-C10 165°; C8-C9-C10-C11 47°; N13 on C14 equatorial; C4 on C19 equatorial", "energy_above_the_lowest_ev": 0.136}

**CN(C)[C@@H]1CCC[C@@H](COC(F)(F)F)C1**

{"conformer": "1", "shape": "C1-N2-C4-C5 71°; C7-C8-C9-O10 -174°; C8-C9-O10-C11 -154°; C9-O10-C11-F12 -55°; N2 on C4 equatorial; C9 on C8 axial", "energy_above_the_lowest_ev": 0.000}
{"conformer": "2", "shape": "C1-N2-C4-C5 72°; C7-C8-C9-O10 -63°; C8-C9-O10-C11 179°; C9-O10-C11-F12 61°; N2 on C4 equatorial; C9 on C8 axial", "energy_above_the_lowest_ev": 0.008}
{"conformer": "3", "shape": "C1-N2-C4-C5 -179°; C7-C8-C9-O10 176°; C8-C9-O10-C11 73°; C9-O10-C11-F12 -75°; N2 on C4 equatorial; C9 on C8 axial", "energy_above_the_lowest_ev": 0.066}
{"conformer": "4", "shape": "C1-N2-C4-C5 -73°; C7-C8-C9-O10 -55°; C8-C9-O10-C11 -72°; C9-O10-C11-F12 -44°; N2 on C4 equatorial; C9 on C8 axial", "energy_above_the_lowest_ev": 0.067}
{"conformer": "5", "shape": "C1-N2-C4-C5 -178°; C7-C8-C9-O10 -56°; C8-C9-O10-C11 -71°; C9-O10-C11-F12 -43°; N2 on C4 equatorial; C9 on C8 axial", "energy_above_the_lowest_ev": 0.068}

**CN(C)[C@@H]1CCC[C@H](COC(F)(F)F)C1**

{"conformer": "1", "shape": "C1-N2-C4-C5 73°; C7-C8-C9-O10 172°; C8-C9-O10-C11 166°; C9-O10-C11-F12 56°; N2 on C4 equatorial; C9 on C8 equatorial", "energy_above_the_lowest_ev": 0.000}
{"conformer": "2", "shape": "C1-N2-C4-C5 180°; C7-C8-C9-O10 174°; C8-C9-O10-C11 178°; C9-O10-C11-F12 59°; N2 on C4 equatorial; C9 on C8 equatorial", "energy_above_the_lowest_ev": 0.002}
{"conformer": "3", "shape": "C1-N2-C4-C5 -178°; C7-C8-C9-O10 62°; C8-C9-O10-C11 -178°; C9-O10-C11-F12 -179°; N2 on C4 equatorial; C9 on C8 equatorial", "energy_above_the_lowest_ev": 0.004}
{"conformer": "4", "shape": "C1-N2-C4-C5 72°; C7-C8-C9-O10 -63°; C8-C9-O10-C11 180°; C9-O10-C11-F12 -180°; N2 on C4 equatorial; C9 on C8 equatorial", "energy_above_the_lowest_ev": 0.008}
{"conformer": "5", "shape": "C1-N2-C4-C5 -162°; C7-C8-C9-O10 -177°; C8-C9-O10-C11 -72°; C9-O10-C11-F12 -165°; N2 on C4 equatorial; C9 on C8 equatorial", "energy_above_the_lowest_ev": 0.045}

**CN(C)[C@@H]1CCC[C@@H](Cc2ncco2)[C@@H]1Cc1cnno1**

{"conformer": "1", "shape": "C1-N2-C4-C5 51°; C7-C8-C9-C10 -155°; C8-C9-C10-N11 36°; C8-C15-C16-C17 177°; C15-C16-C17-C18 112°; N2 on C4 axial; C9 on C8 equatorial; C16 on C15 equatorial", "energy_above_the_lowest_ev": 0.000}
{"conformer": "2", "shape": "C1-N2-C4-C5 -104°; C7-C8-C9-C10 176°; C8-C9-C10-N11 62°; C8-C15-C16-C17 64°; C15-C16-C17-C18 11°; N2 on C4 equatorial; C9 on C8 axial; C16 on C15 axial", "energy_above_the_lowest_ev": 0.011}
{"conformer": "3", "shape": "C1-N2-C4-C5 -82°; C7-C8-C9-C10 -63°; C8-C9-C10-N11 114°; C8-C15-C16-C17 -55°; C15-C16-C17-C18 56°; N2 on C4 axial; C9 on C8 equatorial; C16 on C15 equatorial", "energy_above_the_lowest_ev": 0.073}
{"conformer": "4", "shape": "C1-N2-C4-C5 52°; C7-C8-C9-C10 -156°; C8-C9-C10-N11 29°; C8-C15-C16-C17 84°; C15-C16-C17-C18 30°; N2 on C4 axial; C9 on C8 equatorial; C16 on C15 equatorial", "energy_above_the_lowest_ev": 0.084}
{"conformer": "5", "shape": "C1-N2-C4-C5 178°; C7-C8-C9-C10 58°; C8-C9-C10-N11 -106°; C8-C15-C16-C17 -179°; C15-C16-C17-C18 126°; N2 on C4 axial; C9 on C8 equatorial; C16 on C15 equatorial", "energy_above_the_lowest_ev": 0.095}

**CN(C)[C@@H]1CCC[C@@H](Cc2ncco2)[C@H]1Cc1cnno1**

{"conformer": "1", "shape": "C1-N2-C4-C5 -71°; C7-C8-C9-C10 -60°; C8-C9-C10-N11 113°; C8-C15-C16-C17 -52°; C15-C16-C17-C18 121°; N2 on C4 equatorial; C9 on C8 axial; C16 on C15 equatorial", "energy_above_the_lowest_ev": 0.000}
{"conformer": "2", "shape": "C1-N2-C4-C5 -74°; C7-C8-C9-C10 -59°; C8-C9-C10-N11 115°; C8-C15-C16-C17 -148°; C15-C16-C17-C18 -124°; N2 on C4 equatorial; C9 on C8 axial; C16 on C15 equatorial", "energy_above_the_lowest_ev": 0.023}
{"conformer": "3", "shape": "C1-N2-C4-C5 56°; C7-C8-C9-C10 -53°; C8-C9-C10-N11 117°; C8-C15-C16-C17 -56°; C15-C16-C17-C18 -86°; N2 on C4 equatorial; C9 on C8 axial; C16 on C15 equatorial", "energy_above_the_lowest_ev": 0.027}
{"conformer": "4", "shape": "C1-N2-C4-C5 -75°; C7-C8-C9-C10 -165°; C8-C9-C10-N11 58°; C8-C15-C16-C17 -152°; C15-C16-C17-C18 -127°; N2 on C4 equatorial; C9 on C8 axial; C16 on C15 equatorial", "energy_above_the_lowest_ev": 0.060}
{"conformer": "5", "shape": "C1-N2-C4-C5 55°; C7-C8-C9-C10 -148°; C8-C9-C10-N11 44°; C8-C15-C16-C17 -63°; C15-C16-C17-C18 -26°; N2 on C4 equatorial; C9 on C8 axial; C16 on C15 equatorial", "energy_above_the_lowest_ev": 0.068}